Calculated vibrations of O=C[C@H]1CCC[C@H](NC[C@H]2CC[C@@H](CCO)C2)C1, C15H27NO2 (gas phase, harmonic):

Frequencies (harmonic, cm-1): 14, 18, 32, 49, 61, 91, 103, 122, 133, 146, 161, 202, 219, 234, 261, 280, 304, 319, 346, 398, 415, 421, 445, 476, 483, 506, 561, 601, 648, 681, 776, 783, 801, 824, 839, 856, 872, 888, 898, 916, 927, 938, 940, 967, 985, 997, 1005, 1022, 1030, 1054, 1064, 1073, 1092, 1107, 1114, 1127, 1140, 1144, 1155, 1160, 1180, 1190, 1193, 1229, 1240, 1250, 1256, 1278, 1281, 1290, 1301, 1303, 1307, 1313, 1333, 1340, 1347, 1354, 1364, 1369, 1377, 1383, 1391, 1392, 1396, 1407, 1413, 1419, 1422, 1424, 1476, 1482, 1488, 1490, 1495, 1500, 1507, 1510, 1516, 1516, 1520, 1778, 2890, 2892, 2915, 2989, 2997, 3000, 3005, 3017, 3020, 3027, 3031, 3037, 3039, 3046, 3048, 3049, 3062, 3075, 3083, 3087, 3092, 3092, 3100, 3103, 3113, 3505, 3843
Zero-point energy: 1073.1 kJ/mol
Entropy at 298.15 K (vibrations below 60 cm^-1 counted as 60): 593.8 J/(mol K)
Rotational constants (GHz): 0.747, 0.151, 0.135